## Calculated geometry (isolated molecules, Å, at the energy minimum)

### CN(C)[C@H]1CCC[C@H](Cl)N1, C7H15ClN2

25
C7H15ClN2
H -0.5550 0.2333 -3.1528
N 1.6186 -0.1619 0.6422
H -1.9055 1.4855 -1.5474
H 1.2568 -0.2599 -1.7705
C -0.7251 -0.1518 -2.1537
C 0.3249 -0.4053 0.0274
H 1.1661 -0.6525 2.6726
H -2.8470 0.1144 -2.1426
C -0.8880 0.2291 0.7018
N 0.4039 0.0810 -1.3465
H -3.0195 0.3933 0.3631
H -2.3340 -1.1590 -0.0909
H 0.1885 -1.4944 0.0340
H 1.3305 1.6500 1.7390
Cl -1.0026 -1.9772 -2.4908
H 2.8487 -0.8501 2.1689
H 1.6875 1.8251 0.0068
C -2.1520 -0.0828 -0.0937
H 1.6316 -2.0061 1.6208
H 2.9636 1.3442 1.1322
C -1.9932 0.3960 -1.5302
H -0.9740 -0.1459 1.7228
C 1.9053 1.2404 0.8970
C 1.8162 -0.9557 1.8391
H -0.7463 1.3104 0.7512

Rotational constants (GHz): 1.880, 0.726, 0.655

### CN(C)[C@H]1CCC[C@H](F)N1, C7H15FN2

25
C7H15FN2
C -0.5020 -2.0760 -0.2681
H -1.0761 2.1665 -0.5344
C -0.8650 2.2138 0.5307
H -0.0277 -2.7444 -2.2776
H -0.1486 0.9538 2.8165
H 0.6951 2.4938 2.6127
H -1.3443 -2.7510 -0.1175
H 0.9266 -0.5513 -3.0270
H 0.3818 -2.5675 0.1431
H -0.7412 3.2573 0.8166
C 0.6325 1.4721 2.2409
H -1.2038 -1.4305 -2.2046
N 0.6059 0.3666 -1.2247
C 0.8101 -0.8119 -1.9769
N 0.3694 1.5016 0.8157
H -0.8647 -0.9165 1.5254
H -1.6423 -0.2835 0.0719
H 1.3361 1.0466 -1.3915
H 1.5852 0.9792 2.4294
H 1.3428 -0.2880 0.6462
H -1.7277 1.8135 1.0810
F 2.0344 -1.4446 -1.6219
C -0.2908 -1.8256 -1.7561
C -0.7343 -0.7537 0.4546
C 0.4486 0.1796 0.2156

Rotational constants (GHz): 2.317, 0.877, 0.809

### CN(C)[C@H]1CCC[C@@H](F)N1, C7H15FN2

25
C7H15FN2
H 3.4463 -1.2743 0.1488
N -0.1730 0.8921 -1.0767
H 0.4027 0.9844 -1.9062
H -2.3364 1.5926 0.3331
H -3.4767 0.5818 -0.5643
H 0.1448 -1.2016 -0.9234
C 0.2948 -0.2784 -0.3395
H -1.7474 -0.0262 -2.1615
N 1.7342 -0.1481 -0.1860
C -1.5561 0.7981 -1.4589
H -2.6106 -0.5944 1.4966
H -0.1919 -1.2818 1.5046
H -2.1741 -1.4489 0.0298
C -2.4398 0.6719 -0.2427
H 2.1047 -1.7276 1.2064
C 2.3652 -1.3978 0.1902
F -1.8723 1.9546 -2.1499
H 1.9585 0.6858 1.7677
C 2.1378 0.9243 0.7102
H -0.3649 0.4760 1.5582
H 3.2047 1.1029 0.5835
C -2.0052 -0.5264 0.5934
C -0.5253 -0.4093 0.9410
H 1.5969 1.8321 0.4568
H 2.0829 -2.1819 -0.5111

Rotational constants (GHz): 2.255, 0.863, 0.723

### CN(C)[C@H]1CCC[C@@H](N(C)C)N1, C9H21N3

33
C9H21N3
H 2.4322 -0.7138 1.3324
H -1.0351 -1.0027 -0.9156
H 0.5258 0.2505 2.5861
H -1.5365 2.9815 -1.0114
H 2.9308 -1.1709 -1.5211
H 0.2140 -1.7086 1.0213
C -1.1281 0.5287 0.3945
H 0.2661 2.1515 0.2137
H 1.3197 -3.5959 0.7037
C 1.6591 -0.1539 0.8031
H -1.0469 1.5776 -1.9870
H 2.1393 0.4101 0.0012
H 2.8675 -2.7988 0.3517
H -2.7111 2.1759 -2.0605
H 1.6611 1.5224 2.1720
C 0.9519 0.8110 1.7477
N -0.3831 -0.3529 -0.4908
H -0.7065 2.2024 1.6876
H -3.5627 0.9402 1.2573
H 2.0817 -2.2815 -2.6052
H 2.1615 -3.9258 -0.8130
C 0.6459 -1.1200 0.1938
H 1.3885 -0.6893 -2.2640
H -4.1311 1.9142 -0.1022
C -3.2584 1.6605 0.4988
N 1.1699 -2.1012 -0.7458
C 1.9218 -3.1501 -0.0870
H -1.5830 -0.0386 1.2244
C -0.1644 1.5408 1.0096
C 1.9384 -1.5234 -1.8363
N -2.2478 1.0753 -0.3589
C -1.8578 2.0067 -1.4047
H -2.9229 2.5781 1.0046

Rotational constants (GHz): 1.668, 0.539, 0.479